Tautomers, calculated (isolated molecules, 298.15 K, ±0.4 kcal/mol)

tautomer A,tautomer B,ΔH (A to B) (kcal/mol),ΔG (A to B) (kcal/mol)
CC(=O)C=C(O)CF,CC(=O)CC(=O)CF,3.3,2.5
CC(=O)C=C(O)CF,CC(=O)CC(O)=CF,12.9,12.3
CC(=O)C=C(O)CF,C=C(O)CC(=O)CF,14.9,14.6
CC(=O)C=C(O)CF,C=C(O)C=C(O)CF,17.9,18.1